Effects of one substituent, calculated (isolated molecules, 298.15 K, ±2 kJ/mol)

Bond dissociation enthalpy

substituent	molecule	product	bond dissociation enthalpy (kJ/mol)
vinyl	C=CCOc1cccc(Cc2ccccc2)c1	C=C[CH]Oc1cccc(Cc2ccccc2)c1 + [H]	344.4
formyl	O=CCOc1cccc(Cc2ccccc2)c1	O=C[CH]Oc1cccc(Cc2ccccc2)c1 + [H]	356.0
ethynyl	C#CCOc1cccc(Cc2ccccc2)c1	C#C[CH]Oc1cccc(Cc2ccccc2)c1 + [H]	360.1
acetyl	CC(=O)COc1cccc(Cc2ccccc2)c1	CC(=O)[CH]Oc1cccc(Cc2ccccc2)c1 + [H]	364.0
cyano	N#CCOc1cccc(Cc2ccccc2)c1	N#C[CH]Oc1cccc(Cc2ccccc2)c1 + [H]	373.3
carboxy	O=C(O)COc1cccc(Cc2ccccc2)c1	O=C(O)[CH]Oc1cccc(Cc2ccccc2)c1 + [H]	375.5
carbamoyl	NC(=O)COc1cccc(Cc2ccccc2)c1	NC(=O)[CH]Oc1cccc(Cc2ccccc2)c1 + [H]	381.9
methylthio	CSCOc1cccc(Cc2ccccc2)c1	CS[CH]Oc1cccc(Cc2ccccc2)c1 + [H]	388.5
mercapto	SCOc1cccc(Cc2ccccc2)c1	S[CH]Oc1cccc(Cc2ccccc2)c1 + [H]	392.2
dimethylamino	CN(C)COc1cccc(Cc2ccccc2)c1	CN(C)[CH]Oc1cccc(Cc2ccccc2)c1 + [H]	394.2
nitro	O=[N+]([O-])COc1cccc(Cc2ccccc2)c1	O=[N+]([O-])[CH]Oc1cccc(Cc2ccccc2)c1 + [H]	397.0
cyclopropyl	c1ccc(Cc2cccc(OCC3CC3)c2)cc1	[CH](Oc1cccc(Cc2ccccc2)c1)C1CC1 + [H]	397.2
amino	NCOc1cccc(Cc2ccccc2)c1	N[CH]Oc1cccc(Cc2ccccc2)c1 + [H]	400.6
methyl	CCOc1cccc(Cc2ccccc2)c1	C[CH]Oc1cccc(Cc2ccccc2)c1 + [H]	402.4
ethyl	CCCOc1cccc(Cc2ccccc2)c1	CC[CH]Oc1cccc(Cc2ccccc2)c1 + [H]	403.6
isopropyl	CC(C)COc1cccc(Cc2ccccc2)c1	CC(C)[CH]Oc1cccc(Cc2ccccc2)c1 + [H]	403.7
hydroxy	OCOc1cccc(Cc2ccccc2)c1	O[CH]Oc1cccc(Cc2ccccc2)c1 + [H]	403.9
aminomethyl	NCCOc1cccc(Cc2ccccc2)c1	NC[CH]Oc1cccc(Cc2ccccc2)c1 + [H]	405.8
bromo	BrCOc1cccc(Cc2ccccc2)c1	Br[CH]Oc1cccc(Cc2ccccc2)c1 + [H]	406.1
hydroxymethyl	OCCOc1cccc(Cc2ccccc2)c1	OC[CH]Oc1cccc(Cc2ccccc2)c1 + [H]	406.4
H	COc1cccc(Cc2ccccc2)c1	[CH2]Oc1cccc(Cc2ccccc2)c1 + [H]	408.5
methoxy	COCOc1cccc(Cc2ccccc2)c1	CO[CH]Oc1cccc(Cc2ccccc2)c1 + [H]	408.7
chloro	ClCOc1cccc(Cc2ccccc2)c1	Cl[CH]Oc1cccc(Cc2ccccc2)c1 + [H]	410.8
fluoro	FCOc1cccc(Cc2ccccc2)c1	F[CH]Oc1cccc(Cc2ccccc2)c1 + [H]	419.2

substituent	molecule	product	bond dissociation enthalpy (kJ/mol)
formyl	O=CCCCCF	O=C[CH]CCCF + [H]	380.4
dimethylamino	CN(C)CCCCF	CN(C)[CH]CCCF + [H]	384.8
amino	NCCCCF	N[CH]CCCF + [H]	386.4
methylthio	CSCCCCF	CS[CH]CCCF + [H]	389.0
mercapto	FCCCCS	FCCC[CH]S + [H]	392.1
carbamoyl	NC(=O)CCCCF	NC(=O)[CH]CCCF + [H]	395.5
cyclopropyl	FCCCCC1CC1	FCCC[CH]C1CC1 + [H]	404.5
nitro	O=[N+]([O-])CCCCF	O=[N+]([O-])[CH]CCCF + [H]	407.1
acetoxy	CC(=O)OCCCCF	CC(=O)O[CH]CCCF + [H]	410.9
bromo	FCCCCBr	FCCC[CH]Br + [H]	412.9
methyl	CCCCCF	C[CH]CCCF + [H]	413.1
aminomethyl	NCCCCCF	NC[CH]CCCF + [H]	414.3
hydroxymethyl	OCCCCCF	OC[CH]CCCF + [H]	415.3
benzyl	FCCCCCc1ccccc1	FCCC[CH]Cc1ccccc1 + [H]	416.0
2-oxopropyl	CC(=O)CCCCCF	CC(=O)C[CH]CCCF + [H]	416.9
fluoro	FCCCCF	F[CH]CCCF + [H]	417.2
methoxymethyl	COCCCCCF	COC[CH]CCCF + [H]	417.9
propargyl	C#CCCCCCF	C#CC[CH]CCCF + [H]	418.8
H	CCCCF	[CH2]CCCF + [H]	424.5
trifluoromethyl	FCCCCC(F)(F)F	FCCC[CH]C(F)(F)F + [H]	426.3

Proton affinity

substituent	molecule	product	proton affinity (kJ/mol)
bromo	O=C(CC1CC1)OCBr	O=C(CC1CC1)[OH+]CBr	754.8
mercapto	O=C(CC1CC1)OCS	O=C(CC1CC1)[OH+]CS	770.4
hydroxy	O=C(CC1CC1)OCO	O=C(CC1CC1)[OH+]CO	770.5
H	COC(=O)CC1CC1	C[OH+]C(=O)CC1CC1	770.7
vinyl	C=CCOC(=O)CC1CC1	C=CC[OH+]C(=O)CC1CC1	774.9
ethynyl	C#CCOC(=O)CC1CC1	C#CC[OH+]C(=O)CC1CC1	775.2
ethyl	CCCOC(=O)CC1CC1	CCC[OH+]C(=O)CC1CC1	775.4
carboxy	O=C(O)COC(=O)CC1CC1	O=C(O)C[OH+]C(=O)CC1CC1	775.9
isopropyl	CC(C)COC(=O)CC1CC1	CC(C)C[OH+]C(=O)CC1CC1	779.8
methoxy	COCOC(=O)CC1CC1	COC[OH+]C(=O)CC1CC1	781.4
cyclopropyl	O=C(CC1CC1)OCC1CC1	O=C(CC1CC1)[OH+]CC1CC1	784.1
formyl	O=CCOC(=O)CC1CC1	O=CC[OH+]C(=O)CC1CC1	784.8
methyl	CCOC(=O)CC1CC1	CC[OH+]C(=O)CC1CC1	785.5
methylthio	CSCOC(=O)CC1CC1	CSC[OH+]C(=O)CC1CC1	786.8
methoxycarbonyl	COC(=O)COC(=O)CC1CC1	COC(=O)C[OH+]C(=O)CC1CC1	791.1
acetyl	CC(=O)COC(=O)CC1CC1	CC(=O)C[OH+]C(=O)CC1CC1	797.6
tert-butyl	CC(C)(C)COC(=O)CC1CC1	CC(C)(C)C[OH+]C(=O)CC1CC1	798.1
phenyl	O=C(CC1CC1)OCc1ccccc1	O=C(CC1CC1)[OH+]Cc1ccccc1	802.1
hydroxymethyl	O=C(CC1CC1)OCCO	O=C(CC1CC1)[OH+]CCO	802.2
4-methylphenyl	Cc1ccc(COC(=O)CC2CC2)cc1	Cc1ccc(C[OH+]C(=O)CC2CC2)cc1	810.9
benzyl	O=C(CC1CC1)OCCc1ccccc1	O=C(CC1CC1)[OH+]CCc1ccccc1	811.8